## Acidities of COC(O)(CO)C(C)=O, computed (gas phase, 298.15 K, ±0.02 eV)

ion formed: atom, deprotonation enthalpy (eV)
COC([O-])(CO)C(C)=O: O, 15.101
[CH2-]C(=O)C(O)(CO)OC: C, 15.143